## Calculated conformers of CC(=O)Nc1ccc(CCl)[nH]1 (isolated molecules, atoms numbered as in the SMILES, hydrogens last, ±0.1 kcal/mol)

| conformer | shape | relative energy (kcal/mol) |
| --- | --- | --- |
| 1 | C1-C2-N4-C5 178°; C2-N4-C5-C6 -179°; C7-C8-C9-Cl10 -111°; hydrogen bond N11-H···O3 2.02 Å | 0.00 |
| 2 | C1-C2-N4-C5 6°; C2-N4-C5-C6 80°; C7-C8-C9-Cl10 -123° | 3.88 |
| 3 | C1-C2-N4-C5 8°; C2-N4-C5-C6 89°; C7-C8-C9-Cl10 -123° | 4.01 |
| 4 | C1-C2-N4-C5 177°; C2-N4-C5-C6 -5°; C7-C8-C9-Cl10 123° | 5.63 |